## Bond dissociation enthalpies, computed (isolated molecules, 298.15 K, ±0.02 eV)

### Fc1ccc2cc(C3CC3)oc2c1

| bond | radicals formed | bond dissociation enthalpy (eV) |
| --- | --- | --- |
| C-F | [F] + [c]1ccc2cc(C3CC3)oc2c1 | 5.471 |
| C-C | Fc1ccc2c[c]oc2c1 + [CH]1CC1 | 5.297 |
| C-H | Fc1[c]cc2cc(C3CC3)oc2c1 + [H] | 5.011 |
| C-H | Fc1c[c]c2cc(C3CC3)oc2c1 + [H] | 4.929 |
| C-H | Fc1ccc2[c]c(C3CC3)oc2c1 + [H] | 5.207 |
| C-H | Fc1ccc2cc([C]3CC3)oc2c1 + [H] | 4.132 |
| C-H | Fc1ccc2cc(C3[CH]C3)oc2c1 + [H] | 4.734 |
| C-H | Fc1[c]c2oc(C3CC3)cc2cc1 + [H] | 5.099 |

### Fc1ccc2cc(Cl)oc2c1

| bond | radicals formed | bond dissociation enthalpy (eV) |
| --- | --- | --- |
| C-F | [F] + Clc1cc2cc[c]cc2o1 | 5.464 |
| C-Cl | Fc1ccc2c[c]oc2c1 + [Cl] | 4.394 |
| C-H | Fc1[c]cc2cc(Cl)oc2c1 + [H] | 5.018 |
| C-H | Fc1c[c]c2cc(Cl)oc2c1 + [H] | 4.946 |
| C-H | Fc1ccc2[c]c(Cl)oc2c1 + [H] | 5.269 |
| C-H | Fc1[c]c2oc(Cl)cc2cc1 + [H] | 5.119 |

### N#Cc1cc2ccc(-c3ccccc3)cc2o1

| bond | radicals formed | bond dissociation enthalpy (eV) |
| --- | --- | --- |
| C-C | [C]#N + [c]1cc2ccc(-c3ccccc3)cc2o1 | 5.970 |
| C-C | N#Cc1cc2cc[c]cc2o1 + [c]1ccccc1 | 5.142 |
| C-H | N#Cc1[c]c2ccc(-c3ccccc3)cc2o1 + [H] | 5.250 |
| C-H | N#Cc1cc2[c]cc(-c3ccccc3)cc2o1 + [H] | 4.938 |
| C-H | N#Cc1cc2c[c]c(-c3ccccc3)cc2o1 + [H] | 4.912 |
| C-H | N#Cc1cc2ccc(-c3[c]cccc3)cc2o1 + [H] | 4.877 |
| C-H | N#Cc1cc2ccc(-c3c[c]ccc3)cc2o1 + [H] | 4.889 |
| C-H | N#Cc1cc2ccc(-c3cc[c]cc3)cc2o1 + [H] | 4.904 |
| C-H | N#Cc1cc2ccc(-c3ccccc3)[c]c2o1 + [H] | 5.011 |

### N#Cc1cc2ccc(C3CC3)cc2o1

| bond | radicals formed | bond dissociation enthalpy (eV) |
| --- | --- | --- |
| C-C | [C]#N + [c]1cc2ccc(C3CC3)cc2o1 | 5.987 |
| C-C | N#Cc1cc2cc[c]cc2o1 + [CH]1CC1 | 4.917 |
| C-H | N#Cc1[c]c2ccc(C3CC3)cc2o1 + [H] | 5.247 |
| C-H | N#Cc1cc2[c]cc(C3CC3)cc2o1 + [H] | 4.933 |
| C-H | N#Cc1cc2c[c]c(C3CC3)cc2o1 + [H] | 4.893 |
| C-H | N#Cc1cc2ccc([C]3CC3)cc2o1 + [H] | 4.184 |
| C-H | N#Cc1cc2ccc(C3[CH]C3)cc2o1 + [H] | 4.697 |
| C-H | N#Cc1cc2ccc(C3CC3)[c]c2o1 + [H] | 4.995 |

### N#Cc1cc2ccc(C=O)cc2o1

| bond | radicals formed | bond dissociation enthalpy (eV) |
| --- | --- | --- |
| C-C | [C]#N + O=Cc1ccc2c[c]oc2c1 | 5.917 |
| C-C | N#Cc1cc2cc[c]cc2o1 + [CH]=O | 4.290 |
| C-H | N#Cc1[c]c2ccc(C=O)cc2o1 + [H] | 5.261 |
| C-H | N#Cc1cc2[c]cc(C=O)cc2o1 + [H] | 4.942 |
| C-H | N#Cc1cc2c[c]c(C=O)cc2o1 + [H] | 4.953 |
| C-H | N#Cc1cc2ccc([C]=O)cc2o1 + [H] | 3.952 |
| C-H | N#Cc1cc2ccc(C=O)[c]c2o1 + [H] | 5.040 |

### N#Cc1cc2ccc(CO)cc2o1

| bond | radicals formed | bond dissociation enthalpy (eV) |
| --- | --- | --- |
| C-C | [C]#N + OCc1ccc2c[c]oc2c1 | 5.967 |
| C-C | N#Cc1cc2cc[c]cc2o1 + [CH2]O | 4.320 |
| C-O | [CH2]c1ccc2cc(C#N)oc2c1 + [OH] | 3.480 |
| C-H | N#Cc1[c]c2ccc(CO)cc2o1 + [H] | 5.253 |
| C-H | N#Cc1cc2[c]cc(CO)cc2o1 + [H] | 4.936 |
| C-H | N#Cc1cc2c[c]c(CO)cc2o1 + [H] | 4.924 |
| C-H | N#Cc1cc2ccc([CH]O)cc2o1 + [H] | 3.530 |
| O-H | N#Cc1cc2ccc(C[O])cc2o1 + [H] | 4.552 |
| C-H | N#Cc1cc2ccc(CO)[c]c2o1 + [H] | 5.014 |

### N#Cc1cc2ccc(Cc3ccccc3)cc2o1

| bond | radicals formed | bond dissociation enthalpy (eV) |
| --- | --- | --- |
| C-C | [C]#N + [c]1cc2ccc(Cc3ccccc3)cc2o1 | 5.982 |
| C-C | N#Cc1cc2cc[c]cc2o1 + [CH2]c1ccccc1 | 3.968 |
| C-C | [CH2]c1ccc2cc(C#N)oc2c1 + [c]1ccccc1 | 3.893 |
| C-H | N#Cc1[c]c2ccc(Cc3ccccc3)cc2o1 + [H] | 5.246 |
| C-H | N#Cc1cc2[c]cc(Cc3ccccc3)cc2o1 + [H] | 4.931 |
| C-H | N#Cc1cc2c[c]c(Cc3ccccc3)cc2o1 + [H] | 4.913 |
| C-H | N#Cc1cc2ccc([CH]c3ccccc3)cc2o1 + [H] | 3.572 |
| C-H | N#Cc1cc2ccc(Cc3[c]cccc3)cc2o1 + [H] | 4.885 |
| C-H | N#Cc1cc2ccc(Cc3c[c]ccc3)cc2o1 + [H] | 4.885 |
| C-H | N#Cc1cc2ccc(Cc3cc[c]cc3)cc2o1 + [H] | 4.902 |
| C-H | N#Cc1cc2ccc(Cc3ccccc3)[c]c2o1 + [H] | 5.011 |

### N#Cc1cc2ccc(N)cc2o1

| bond | radicals formed | bond dissociation enthalpy (eV) |
| --- | --- | --- |
| C-C | [C]#N + Nc1ccc2c[c]oc2c1 | 6.021 |
| C-N | N#Cc1cc2cc[c]cc2o1 + [NH2] | 4.553 |
| C-H | N#Cc1[c]c2ccc(N)cc2o1 + [H] | 5.240 |
| C-H | N#Cc1cc2[c]cc(N)cc2o1 + [H] | 4.935 |
| C-H | N#Cc1cc2c[c]c(N)cc2o1 + [H] | 4.943 |
| N-H | N#Cc1cc2ccc([NH])cc2o1 + [H] | 3.923 |
| C-H | N#Cc1cc2ccc(N)[c]c2o1 + [H] | 5.047 |